Reaction energies, calculated (gas phase, 298.15 K, ±0.7 kcal/mol)

reaction	type	ΔH (kcal/mol)	Gibbs energy of reaction (kcal/mol)
CC(=O)NC1CCN(N(C)C)C1 + chlorine, ClCl -> CC(=O)NC1CC(Cl)N(N(C)C)C1 + hydrogen chloride, Cl	chlorination of a saturated carbon	-34.9	-34.5
CC(=O)NC1CCN(N(C)C)C1 + methane, C -> ethane, CC + CN(C)N1CCC(NC=O)C1	exchange of groups with methane	9.1	8.8
CC(=O)NC1CCN(N(C)C)C1 + water, O -> acetic acid, CC(=O)O + CN(C)N1CCC(N)C1	hydrolysis of the C(=O)-N bond	6.2	5.0
CC(=O)NC1CCN(N(C)C)C1 + chlorine, ClCl -> CC(=O)NC1CN(N(C)C)CC1Cl + hydrogen chloride, Cl	chlorination of a saturated carbon	-30.2	-29.3
CS(=O)(=O)CC(=O)COS(C)(=O)=O + methane, C -> CC(=O)COS(C)(=O)=O + dimethyl sulfone, CS(C)(=O)=O	exchange of groups with methane	0.3	-2.3
CS(=O)(=O)CC(=O)COS(C)(=O)=O + water, O -> CS(=O)(=O)CC(=O)CO + CS(=O)(=O)O	hydrolysis of the sulfonate or sulfate	0.7	-1.2
CS(=O)(=O)CC(=O)COS(C)(=O)=O + ammonia, N -> CS(=O)(=O)CC(=O)CN + CS(=O)(=O)O	exchange of methylsulfonyloxy for amino	-2.1	-4.1
CS(=O)(=O)CC(=O)COS(C)(=O)=O + methanol, CO -> COC(O)(COS(C)(=O)=O)CS(C)(=O)=O	addition of methanol to the carbonyl group	-14.0	-0.5
O=C(O)N1CCOC(O)C1 -> O=C1CN(C(=O)O)CCO1 + hydrogen, [H][H]	loss of hydrogen from the alcohol	9.6	-0.1
O=C(O)N1CCOC(O)C1 -> O=C(O)N1C=COCC1 + water, O	loss of water	10.9	-0.9
O=C(O)N1CCOC(O)C1 + chlorine, ClCl -> O=C(O)N1CC(O)OCC1Cl + hydrogen chloride, Cl	chlorination of a saturated carbon	-31.1	-30.5
O=C(O)N1CCOC(O)C1 + methanol, CO -> COC(=O)N1CCOC(O)C1 + water, O	esterification with methanol	-4.2	-2.9